Distorted molecules, calculated positions (Å), relaxed positions (Å), forces (eV/Å, ±0.009) and work on the way back, half of force times distance (eV). Atoms in the order of the SMILES, hydrogens last

## C=C[C@@H](OC/C=C\CCl)B(O)O

{"atoms": ["C", "C", "C", "O", "C", "C", "C", "C", "Cl", "B", "O", "O", "H", "H", "H", "H", "H", "H", "H", "H", "H", "H", "H", "H"],
 "positions": [[1.263, 0.086, 2.036], [0.119, -0.494, 1.735], [-0.887, 0.078, 0.764], [-1.349, -0.944, -0.109], [-0.398, -1.383, -1.064], [-0.228, -0.402, -2.152], [0.884, 0.299, -2.362], [2.179, 0.291, -1.626], [2.584, 1.931, -0.974], [-2.149, 0.717, 1.439], [-2.04, 1.534, 2.504], [-3.405, 0.472, 1.0], [1.932, -0.314, 2.816], [1.617, 0.982, 1.576], [-0.179, -1.397, 2.2], [-0.345, 0.812, 0.222], [0.517, -1.663, -0.569], [-0.797, -2.363, -1.451], [-1.052, -0.256, -2.778], [0.903, 0.985, -3.191], [3.006, -0.024, -2.265], [2.086, -0.375, -0.761], [-1.106, 1.593, 2.841], [-3.307, -0.181, 0.271]],
 "relaxed_positions": [[1.284, 0.084, 2.047], [0.123, -0.497, 1.737], [-0.862, 0.062, 0.757], [-1.365, -0.95, -0.124], [-0.398, -1.41, -1.063], [-0.197, -0.411, -2.159], [0.9, 0.31, -2.4], [2.17, 0.258, -1.624], [2.573, 1.906, -1.023], [-2.131, 0.719, 1.473], [-2.003, 1.544, 2.544], [-3.371, 0.475, 0.995], [1.93, -0.324, 2.811], [1.614, 0.983, 1.54], [-0.183, -1.406, 2.246], [-0.365, 0.85, 0.172], [0.533, -1.654, -0.548], [-0.807, -2.333, -1.472], [-1.059, -0.253, -2.798], [0.895, 1.012, -3.225], [3.012, -0.04, -2.243], [2.116, -0.382, -0.75], [-1.096, 1.608, 2.845], [-3.307, -0.149, 0.264]],
 "forces": [[1.313, -0.227, 1.176], [-0.937, 0.485, -0.552], [0.619, -1.256, 0.434], [-0.532, -0.2, -0.248], [-0.867, -1.649, -0.02], [1.466, -0.199, 0.903], [0.391, 0.795, -0.671], [-0.409, -0.718, 0.719], [-0.138, -0.371, -0.275], [-0.537, 0.212, 0.457], [1.723, 0.499, 1.056], [0.356, -0.9, -1.06], [-0.461, 0.062, -0.504], [-0.034, 0.513, -0.385], [-0.195, -0.807, 0.523], [0.354, 1.102, -0.84], [0.553, 0.178, 0.216], [0.191, 1.029, 0.198], [-1.103, 0.253, -0.88], [-0.195, 0.22, -0.284], [-0.116, 0.193, 0.165], [0.423, 0.252, -0.141], [-1.552, -0.077, -0.6], [-0.314, 0.611, 0.614]],
 "work": [[0.02], [-0.003], [0.016], [0.007], [0.022], [0.02], [0.02], [0.014], [0.012], [0.003], [0.055], [0.007], [0.001], [0.007], [0.016], [0.038], [0.007], [0.012], [0.013], [0.009], [0.0], [0.005], [-0.01], [0.008]]}

Sum of the work: 0.303 eV. Energy above the relaxed shape: 0.304 eV

## C=C(/C=C/[S@@](C)=O)CCl

{"atoms": ["C", "C", "C", "C", "S", "C", "O", "C", "Cl", "H", "H", "H", "H", "H", "H", "H", "H", "H"],
 "positions": [[2.4, -1.047, -0.938], [1.359, -0.264, -0.706], [0.678, -0.345, 0.52], [-0.417, 0.553, 0.564], [-1.214, 0.432, 2.427], [-2.877, 0.085, 1.714], [-0.618, -0.76, 2.835], [1.178, 0.68, -1.909], [-0.398, 0.563, -2.825], [2.474, -2.023, -0.481], [3.077, -1.21, -1.828], [1.019, -0.912, 1.067], [-0.728, 1.474, -0.024], [-3.283, -0.291, 2.268], [-3.199, 0.714, 0.788], [-2.51, -0.828, 0.975], [1.075, 1.918, -1.469], [1.942, 0.816, -2.774]],
 "relaxed_positions": [[2.412, -1.117, -1.078], [1.439, -0.219, -0.872], [0.655, -0.249, 0.359], [-0.345, 0.585, 0.654], [-1.16, 0.433, 2.222], [-2.773, 0.026, 1.535], [-0.645, -0.793, 2.871], [1.173, 0.842, -1.89], [-0.412, 0.608, -2.705], [2.633, -1.876, -0.34], [2.999, -1.111, -1.985], [0.898, -1.014, 1.09], [-0.694, 1.386, 0.015], [-3.449, -0.113, 2.375], [-3.114, 0.846, 0.907], [-2.673, -0.892, 0.96], [1.137, 1.831, -1.443], [1.923, 0.826, -2.674]],
 "forces": [[1.94, -3.614, -1.545], [1.944, 0.848, -4.099], [-9.397, 13.479, -11.204], [0.797, -0.49, 3.653], [-1.291, 5.17, -4.667], [16.452, 9.661, -23.071], [1.733, -4.877, 2.256], [-0.701, 5.48, 0.759], [0.336, -0.458, 0.453], [0.193, 0.193, 1.504], [-1.163, 1.457, 0.564], [5.067, -9.991, 10.591], [0.795, -1.747, 0.276], [-15.369, -11.727, 18.978], [-0.024, -0.358, 2.69], [-0.817, 1.599, 1.844], [0.429, -3.508, -1.103], [-0.924, -1.118, 2.122]],
 "work": [[0.246], [0.437], [1.657], [0.185], [0.446], [2.635], [0.098], [0.453], [0.015], [0.136], [0.073], [0.325], [0.096], [1.247], [0.135], [0.002], [0.152], [0.109]]}

Sum of the work: 8.446 eV. Energy above the relaxed shape: 8.287 eV

## C=C/C=C(\C(=O)[SiH3])c1ccc(F)cc1

{"atoms": ["C", "C", "C", "C", "C", "O", "Si", "C", "C", "C", "C", "F", "C", "C", "H", "H", "H", "H", "H", "H", "H", "H", "H", "H", "H"],
 "positions": [[-1.192, -0.311, -4.113], [-0.852, -0.866, -2.938], [-0.723, -0.013, -1.712], [-0.251, -0.495, -0.54], [0.124, -1.85, -0.269], [-0.337, -2.858, -0.846], [1.718, -2.233, 0.849], [-0.17, 0.474, 0.573], [0.366, 1.775, 0.443], [0.434, 2.591, 1.414], [0.065, 2.207, 2.684], [0.075, 3.106, 3.729], [-0.434, 0.969, 2.882], [-0.569, 0.027, 1.861], [-1.301, -0.864, -5.043], [-1.602, 0.793, -4.223], [-0.477, -1.9, -2.985], [-0.971, 0.937, -1.864], [2.532, -1.07, 0.993], [1.107, -2.669, 2.122], [2.471, -3.357, 0.264], [0.723, 2.11, -0.456], [0.875, 3.639, 1.354], [-0.768, 0.605, 3.959], [-0.91, -0.931, 1.984]],
 "relaxed_positions": [[-1.235, -0.28, -4.139], [-0.788, -0.822, -2.997], [-0.679, -0.035, -1.785], [-0.265, -0.454, -0.569], [0.178, -1.86, -0.318], [-0.353, -2.823, -0.852], [1.672, -2.232, 0.843], [-0.146, 0.477, 0.571], [0.365, 1.769, 0.415], [0.462, 2.637, 1.492], [0.048, 2.194, 2.738], [0.141, 3.029, 3.783], [-0.456, 0.923, 2.939], [-0.551, 0.069, 1.846], [-1.319, -0.863, -5.043], [-1.537, 0.759, -4.184], [-0.514, -1.866, -2.959], [-0.95, 1.012, -1.885], [2.533, -1.052, 1.042], [1.153, -2.694, 2.143], [2.417, -3.318, 0.185], [0.709, 2.088, -0.559], [0.858, 3.636, 1.385], [-0.776, 0.622, 3.925], [-0.969, -0.92, 1.985]],
 "forces": [[-1.705, 2.325, -0.534], [0.886, 0.607, -0.042], [0.968, -5.924, -1.248], [-1.215, 2.564, -0.032], [1.499, -3.042, -0.729], [0.152, 1.447, 0.818], [-1.619, -0.626, -0.207], [0.168, -1.081, 1.208], [-1.234, -4.679, -3.402], [1.6, 6.391, 5.244], [-0.68, 0.993, 1.202], [0.266, -0.884, -1.151], [-1.551, -2.75, 3.815], [1.741, 3.671, -1.951], [0.326, -0.122, 0.299], [1.043, -2.254, 0.54], [-0.431, 0.581, 0.553], [-0.902, 3.919, -0.234], [0.586, 0.745, 0.183], [0.272, 0.041, 0.118], [-0.087, 0.098, -0.114], [0.702, 0.358, -2.379], [-0.666, -1.51, -0.279], [0.787, 1.152, -2.251], [-0.906, -2.016, 0.567]],
 "work": [[0.08], [0.043], [0.132], [0.062], [0.074], [0.022], [0.038], [-0.001], [0.062], [0.374], [0.032], [0.012], [0.189], [0.107], [-0.003], [0.083], [0.025], [0.14], [0.011], [0.007], [0.009], [0.114], [0.004], [0.045], [0.016]]}

Sum of the work: 1.674 eV. Energy above the relaxed shape: 1.640 eV

## CS/C=C/[C@@H](O)C(C)C

{"atoms": ["C", "S", "C", "C", "C", "O", "C", "C", "C", "H", "H", "H", "H", "H", "H", "H", "H", "H", "H", "H", "H", "H", "H"],
 "positions": [[0.545, 1.909, -3.783], [1.229, 2.273, -2.235], [0.802, 0.613, -1.428], [0.917, 0.495, -0.049], [0.467, -0.708, 0.673], [1.667, -1.412, 1.092], [-0.506, -0.431, 1.887], [-1.647, 0.256, 1.353], [-0.86, -1.833, 2.467], [0.977, 2.602, -4.586], [1.079, 0.907, -4.283], [-0.476, 1.834, -3.742], [0.226, -0.013, -2.147], [1.307, 1.205, 0.598], [-0.002, -1.309, -0.141], [2.321, -1.318, 0.38], [0.206, 0.223, 2.612], [-1.373, 1.282, 0.774], [-2.257, -0.494, 0.546], [-2.422, 0.418, 2.187], [-1.413, -1.634, 3.318], [0.142, -2.273, 2.946], [-1.35, -2.46, 1.822]],
 "relaxed_positions": [[0.632, 1.816, -3.87], [1.332, 2.154, -2.246], [0.805, 0.72, -1.395], [0.936, 0.54, -0.077], [0.518, -0.719, 0.613], [1.663, -1.392, 1.144], [-0.429, -0.468, 1.781], [-1.69, 0.242, 1.306], [-0.779, -1.775, 2.482], [0.912, 2.65, -4.508], [1.046, 0.9, -4.284], [-0.451, 1.755, -3.821], [0.361, -0.053, -2.012], [1.383, 1.31, 0.545], [0.009, -1.37, -0.112], [2.325, -1.423, 0.451], [0.104, 0.178, 2.485], [-1.468, 1.204, 0.845], [-2.217, -0.368, 0.569], [-2.368, 0.412, 2.142], [-1.442, -1.586, 3.326], [0.112, -2.28, 2.844], [-1.296, -2.446, 1.793]],
 "forces": [[4.628, -1.851, -3.97], [0.327, -1.694, 1.987], [-0.009, 2.415, 1.427], [-1.212, -0.901, -3.301], [0.352, -0.933, -0.945], [-0.261, 0.153, 0.197], [4.733, -1.614, -0.218], [-4.183, 1.577, -2.29], [4.873, 2.013, 2.302], [-1.179, -0.255, 1.375], [-1.707, 1.997, 1.6], [-2.377, -0.119, -0.403], [0.717, 0.086, 0.997], [1.012, 1.743, 0.524], [-0.379, -0.169, 0.957], [-0.509, -0.009, 0.399], [-1.976, -1.468, -1.211], [-0.875, -2.411, 1.467], [1.721, 2.083, 1.954], [1.019, 0.205, -1.32], [-1.663, 0.079, 1.684], [-2.138, 0.515, -1.541], [-0.914, -1.443, -1.673]],
 "work": [[0.46], [0.107], [0.153], [0.014], [0.042], [0.007], [0.224], [0.133], [0.273], [0.086], [0.02], [-0.009], [0.114], [0.116], [0.017], [0.014], [0.211], [0.188], [0.188], [0.057], [0.033], [0.109], [-0.011]]}

Sum of the work: 2.545 eV. Energy above the relaxed shape: 2.662 eV